## Conformers of FCc1ccc(-c2ccc(F)cc2)o1, calculated (isolated molecules, atoms numbered as in the SMILES, hydrogens last, from a machine-learned potential, ±0.4 kJ/mol)

| conformer | shape | energy above the lowest (kJ/mol) |
| --- | --- | --- |
| 1 | F1-C2-C3-C4 -103°; C5-C6-C7-C8 1° | 0.00 |
| 2 | F1-C2-C3-C4 0°; C5-C6-C7-C8 179° | 6.69 |